# Computed geometry (isolated molecules, Å, at the energy minimum)

## C=C(S[C@@H](N)OC)c1nn[nH]c1S[C@H]1CCCN[C@@H](OC)CC1, C14H25N5O2S2

Rotational constants (GHz): 0.293, 0.196, 0.169

48
C14H25N5O2S2
C 1.5086 -0.8159 -0.8734
C -2.6929 0.2420 1.2260
H 2.0906 3.1568 -2.1513
H -3.1857 -0.5025 1.8544
N 0.4097 1.9763 -2.3571
H 0.4704 1.7287 -3.3345
C -0.7888 0.4980 2.5640
C 0.4475 -2.8886 0.5769
C 0.6673 -1.0092 -2.1441
H -2.9535 0.0817 0.1845
H -0.2959 1.2417 -0.5878
C -2.0226 2.9638 -1.1897
N -1.5170 -3.9493 0.6414
H -1.4423 0.1500 3.3691
H -1.8613 2.8875 -0.1087
C -0.1615 -2.7057 1.8029
N -0.4404 -3.6671 -0.0920
C 0.3008 -2.5504 4.1964
C -0.5590 1.1830 -1.6480
C 2.7979 1.1481 -2.0109
N -1.3535 -3.3669 1.7998
H 0.9198 -0.3078 -0.1114
H 3.5737 -0.7656 -1.4764
H 0.4734 -2.0686 -2.3097
H 2.7230 0.8276 -3.0531
H -2.9962 1.2459 1.5231
N -0.6958 1.9302 2.6247
H 1.2386 -0.6775 -3.0120
C -0.6683 -0.2737 -2.0794
H -1.3315 -0.7783 -1.3741
H 0.0115 2.2682 1.9832
H -1.1580 -0.2961 -3.0556
O -1.8655 1.7037 -1.8090
S 0.8439 -0.2953 2.8092
C 0.3047 -1.9777 2.9883
H 1.5708 2.3515 -0.6884
C 2.8295 -0.0672 -1.0801
H -1.3269 3.6937 -1.6055
H -0.3471 -4.0457 -1.0191
H 3.1905 0.2407 -0.0964
H 3.7728 1.6340 -1.9231
S 1.9828 -2.3942 -0.0720
O -1.2769 0.0956 1.3203
H 0.6064 -1.9989 5.0732
H -0.4592 2.2417 3.5570
H -3.0432 3.2853 -1.3771
C 1.7171 2.2072 -1.7624
H -0.0087 -3.5807 4.3075

## C=C(SC)[C@@]12C[C@@H]([C@@H](Cc3c[nH]cn3)S(N)(=O)=O)CO[C@@H]1NCS2, C14H22N4O3S3

Rotational constants (GHz): 0.237, 0.172, 0.130

46
C14H22N4O3S3
H 1.0121 2.7279 -2.9098
C 1.1544 -1.4271 3.0209
H -0.6451 2.5483 1.6422
H 0.4594 3.2016 -0.6182
C 0.0344 1.2142 0.0646
S -1.5388 2.7700 -1.6884
C -0.3222 -0.1917 -0.4013
H -2.6457 -4.5632 -0.9756
C 0.9426 1.8782 -2.2330
H -1.8952 1.4454 1.0365
H 1.0621 1.1966 0.4363
H 2.7177 -0.5881 -2.4903
C 0.0554 2.2786 -1.0409
H -1.9257 -0.7955 2.0530
H -3.1562 -4.4125 0.7281
H 1.5712 -0.5152 3.4355
C 2.2995 1.4821 -1.7583
H 1.5945 -2.2964 3.5005
N -2.1873 3.6675 -0.4641
H 0.6443 -3.8148 0.9558
N 3.0471 2.3303 -0.9682
H 4.9656 2.0353 -0.0966
C 4.1491 1.6735 -0.6964
H -4.2231 -3.8602 -0.5804
C 2.9704 0.3068 -1.9516
H -1.3408 -0.1889 -0.7896
C -0.2095 -1.2034 0.7522
H -3.0896 3.2989 -0.1979
H 0.3246 -0.5238 -1.2138
H -2.2366 4.6416 -0.7275
C -0.9040 -2.5209 0.3990
N -0.2829 -1.4320 3.1722
C -0.3679 -3.7326 0.5898
C -0.8384 -0.6709 2.0842
C -3.1891 -3.9531 -0.2576
H -0.9025 -4.6412 0.3625
C -0.8285 1.5423 1.2729
S 1.5422 -1.4376 1.2063
O -1.2950 3.6536 -2.7861
H 4.8770 -0.2471 -1.1864
O -2.3702 1.6150 -1.8452
N 4.1574 0.4456 -1.2726
S -2.5452 -2.2798 -0.2125
H -0.6319 -2.3800 3.1002
O -0.4980 0.6657 2.3382
H 0.4882 1.0569 -2.7884